## Reaction enthalpies from bond strengths, calculated (isolated molecules, 298.15 K, bond dissociation enthalpies in kJ/mol, ±2 kJ/mol)

COC(=O)CNCC1CC1 + N -> NCNCC1CC1 + COC=O: ΔH 57 kJ/mol
  broken: C-C in COC(=O)CNCC1CC1 361, N-H in N 449
  formed: C-N in NCNCC1CC1 337, C-H in COC=O 416